Distorted molecules: calculated positions (Å) and forces (kcal/mol/Å, ±0.2); atoms in the order of the SMILES, hydrogens last

## C=NCC(=O)O

Energy above the relaxed shape: 6.0 kcal/mol

| atom | x (Å) | y (Å) | z (Å) | Fx (kcal/mol/Å) | Fy (kcal/mol/Å) | Fz (kcal/mol/Å) |
| --- | --- | --- | --- | --- | --- | --- |
| C1 | -0.735 | 1.732 | -0.280 | -16.3 | 68.7 | 11.7 |
| N2 | 0.080 | 0.816 | -0.389 | 50.5 | -38.3 | -16.3 |
| C3 | -0.320 | -0.547 | -0.187 | -82.9 | 3.7 | 1.3 |
| C4 | 0.685 | -1.378 | 0.485 | 45.8 | -31.4 | 19.7 |
| O5 | 0.478 | -2.467 | 0.975 | -0.1 | 29.4 | -12.6 |
| O6 | 1.938 | -0.837 | 0.465 | -13.8 | -24.2 | 9.7 |
| H7 | -0.376 | 2.781 | -0.417 | -8.2 | -20.5 | -0.7 |
| H8 | -1.756 | 1.626 | 0.057 | -11.3 | -6.6 | -1.4 |
| H9 | -0.563 | -1.024 | -1.172 | 6.6 | 9.2 | 17.5 |
| H10 | -1.292 | -0.578 | 0.442 | 30.9 | -5.5 | -22.0 |
| H11 | 1.870 | 0.012 | 0.032 | -1.3 | 15.6 | -6.7 |

Bond to hydrogen, length, relaxed length, force on H away from its neighbour:
C1–H7 1.117 1.083 -21.8
C1–H8 1.080 1.090 10.9
C3–H9 1.121 1.091 -20.7
C3–H10 1.158 1.091 -37.7
O6–H11 0.955 0.973 17.0

## C=CN(C)COC(C)=O

Energy above the relaxed shape: 90.7 kcal/mol

| atom | x (Å) | y (Å) | z (Å) | Fx (kcal/mol/Å) | Fy (kcal/mol/Å) | Fz (kcal/mol/Å) |
| --- | --- | --- | --- | --- | --- | --- |
| C1 | -0.105 | 1.799 | -1.968 | 0.7 | -2.5 | -0.4 |
| C2 | -0.773 | 0.873 | -1.271 | -3.8 | 7.8 | 0.4 |
| N3 | -0.468 | -0.483 | -1.214 | 3.4 | -8.6 | 11.6 |
| C4 | 0.761 | -0.915 | -1.843 | 0.9 | -1.3 | -0.9 |
| C5 | -0.858 | -1.182 | -0.047 | -24.9 | 10.0 | -22.9 |
| O6 | 0.045 | -0.963 | 1.072 | 93.7 | -134.9 | -87.0 |
| C7 | -0.002 | -0.185 | 1.965 | -354.1 | 199.1 | -32.9 |
| C8 | 0.754 | 0.201 | 2.983 | 118.6 | -0.8 | 89.4 |
| O9 | -1.346 | 0.613 | 1.889 | 135.5 | -70.9 | 18.4 |
| H10 | -0.470 | 2.814 | -1.977 | -0.1 | -0.5 | 0.3 |
| H11 | 0.786 | 1.578 | -2.537 | -0.1 | 0.3 | 0.0 |
| H12 | -1.645 | 1.143 | -0.692 | 0.8 | -0.4 | 1.6 |
| H13 | 1.645 | -0.462 | -1.381 | -0.1 | 0.2 | -0.4 |
| H14 | 0.837 | -1.997 | -1.764 | 0.3 | 0.2 | -0.1 |
| H15 | 0.744 | -0.643 | -2.897 | -0.1 | -0.1 | 0.6 |
| H16 | -0.803 | -2.252 | -0.223 | 5.1 | 0.9 | 3.6 |
| H17 | -1.856 | -0.882 | 0.256 | 3.9 | 2.7 | 5.6 |
| H18 | 0.363 | 0.814 | 3.787 | -13.6 | -3.0 | -13.5 |
| H19 | 1.101 | -0.757 | 3.360 | 20.7 | -0.2 | 18.7 |
| H20 | 1.600 | 0.704 | 2.519 | 13.3 | 1.9 | 8.0 |

Bond to hydrogen, length, relaxed length, force on H away from its neighbour:
C1–H10 1.079 1.079 -0.4
C1–H11 1.080 1.080 -0.1
C2–H12 1.081 1.081 0.1
C4–H13 1.095 1.095 -0.2
C4–H14 1.088 1.088 -0.2
C4–H15 1.089 1.089 -0.6
C5–H16 1.086 1.086 -1.2
C5–H17 1.085 1.085 -1.3
C8–H18 1.084 1.084 -6.8
C8–H19 1.086 1.086 13.3
C8–H20 1.088 1.088 7.8